## Reaction enthalpies from bond strengths, computed (isolated molecules, 298.15 K, bond dissociation enthalpies in kcal/mol, from a machine-learned potential, ±0.5 kcal/mol)

COCCC(C)C(C)=O + ammonia (N) -> CON + CCC(C)C(C)=O
Broken: O-C in COCCC(C)C(C)=O 87.0, N-H in ammonia (N) 107.2
Formed: O-N in CON 55.3, C-H in CCC(C)C(C)=O 101.5
ΔH = 194.2 - 156.8 = 37.4 kcal/mol